# Isomers, computed (isolated molecules, 298.15 K)

## C8H11N3S2 (±0.6 kcal/mol)

isomer	enthalpy above the lowest of these (kcal/mol)
CS[C@@H]1c2nccc(S)c2[C@@H]1NN	55.0
c1cnnc(NC2CSCSC2)c1	31.3
C1C[C@@H]2Cc3n[nH]nc3S[C@H]2CS1	17.9
CSNC(=S)Nc1ccc(N)cc1	5.9
Cc1ncnc(S[C@@H]2CCCS2)n1	0.0

## C8H15NS (±0.2 kcal/mol)

isomer	enthalpy above the lowest of these (kcal/mol)
CS[C@@H]1C[C@H]1/C=C\N(C)C	4.0
CS[C@@H]1C[C@@H]1/C=C\N(C)C	3.6
CS[C@@H]1C[C@H]1/C=C/N(C)C	0.4
CS[C@@H]1C[C@@H]1/C=C/N(C)C	0.0

## C9H7ClN4O2 (±0.3 kcal/mol)

isomer	enthalpy above the lowest of these (kcal/mol)
NC(=O)c1ncoc1C#C/N=N\C1(Cl)CC1	6.0
NC(=O)c1ncoc1C#C/N=N/C1(Cl)CC1	0.0

## C7H11NOS (±0.5 kcal/mol)

isomer	enthalpy above the lowest of these (kcal/mol)
C#C[C@@H]1CN(SC)CCO1	72.1
C[S@@](=O)/N=C/C=C/C1CC1	58.0
C=C(C)[C@@H](C#N)C[S@](C)=O	40.7
CSC[C@@H](C#N)CCC=O	18.3
CC(C)(C)c1nc(O)cs1	0.0

## C6H11ClN2O (±0.2 kcal/mol)

isomer	enthalpy above the lowest of these (kcal/mol)
NC(=O)[C@@H]1CCC[C@H](Cl)N1	3.2
NC(=O)[C@@H]1CCC[C@@H](Cl)N1	0.0

## C12H14O2 (±0.2 kcal/mol)

isomer	enthalpy above the lowest of these (kcal/mol)
C=C[C@@H](O)O/C=C/c1ccc(C)cc1	1.1
C=C[C@@H](O)O/C=C\c1ccc(C)cc1	0.0

## C12H15FO (±0.6 kcal/mol)

isomer	enthalpy above the lowest of these (kcal/mol)
CC(C)(C)c1cccc(C(=O)CF)c1	6.9
CC(C)(C)CC(=O)c1cccc(F)c1	1.6
F[C@@H]1CCC[C@@H](Cc2ccccc2)O1	0.0

## C18H22N3O2P (±0.3 kcal/mol)

isomer	enthalpy above the lowest of these (kcal/mol)
CP(C)c1c(/C=N\C2CCCCC2)ccc2ncc([N+](=O)[O-])cc12	5.6
CP(C)c1c(/C=N/C2CCCCC2)ccc2ncc([N+](=O)[O-])cc12	0.0